Calculated positions (Å), a relaxed molecule. Atoms in the order of the SMILES, hydrogens last

CC#C/C=C\Br:

Bonds of each atom but hydrogen, with their lengths:
C1: C2 1.46, H7 1.09, H8 1.08, H9 1.08
C2: C1 1.46, C3 1.21
C3: C2 1.21, C4 1.42
C4: C3 1.42, C5 1.33, H10 1.08
C5: C4 1.33, Br6 1.87, H11 1.07
Br6: C5 1.87

Double bond: C4=C5
Triple bond: C2#C3

Angles: C1–C2–C3 179°, C2–C3–C4 179°, C3–C4–C5 125°, C4–C5–Br6 123°

atom x y z
C1 -0.72 -1.84 1.45
C2 -0.09 -0.78 0.67
C3 0.42 0.10 0.02
C4 1.04 1.13 -0.74
C5 0.42 1.93 -1.61
Br6 -1.41 1.82 -1.99
H7 -1.78 -1.90 1.22
H8 -0.27 -2.80 1.22
H9 -0.61 -1.65 2.51
H10 2.10 1.29 -0.60
H11 0.93 2.70 -2.16